## Computed bond lengths and angles of CC(=O)OC1=C[C@@H]1C(=O)O (gas phase, atoms numbered as in the SMILES, hydrogens last)

{"bond": "C1-C2", "length_angstrom": 1.493}
{"bond": "C2=O3", "length_angstrom": 1.192}
{"bond": "C2-O4", "length_angstrom": 1.388}
{"bond": "O4-C5", "length_angstrom": 1.340}
{"bond": "C5=C6", "length_angstrom": 1.282}
{"bond": "C6-C7", "length_angstrom": 1.537}
{"bond": "C7-C8", "length_angstrom": 1.493}
{"bond": "C8=O9", "length_angstrom": 1.203}
{"bond": "C8-O10", "length_angstrom": 1.349}
{"bond": "C7-C5", "length_angstrom": 1.476}

{"angle": "C1-C2-O3", "value_degrees": 127.8}
{"angle": "C1-C2-O4", "value_degrees": 109.5}
{"angle": "O3-C2-O4", "value_degrees": 122.7}
{"angle": "C2-O4-C5", "value_degrees": 115.5}
{"angle": "O4-C5-C6", "value_degrees": 153.2}
{"angle": "O4-C5-C7", "value_degrees": 139.4}
{"angle": "C6-C5-C7", "value_degrees": 67.3}
{"angle": "C5-C6-C7", "value_degrees": 62.4}
{"angle": "C6-C7-C8", "value_degrees": 117.8}
{"angle": "C6-C7-C5", "value_degrees": 50.3}
{"angle": "C8-C7-C5", "value_degrees": 118.1}
{"angle": "C7-C8-O9", "value_degrees": 125.6}
{"angle": "C7-C8-O10", "value_degrees": 111.5}
{"angle": "O9-C8-O10", "value_degrees": 122.9}